Calculated heats of reaction (isolated molecules, 298.15 K, ±0.8 kcal/mol)

{"reaction": "CCCOC(=O)c1cccc(CC)c1 + chlorine, ClCl ⇌ CCCOC(=O)c1cccc(C(C)Cl)c1 + hydrogen chloride, Cl", "reaction_enthalpy_kcal_per_mol": -29.9, "gibbs_energy_of_reaction_kcal_per_mol": -28.9}
{"reaction": "CCCOC(=O)c1cccc(CC)c1 + water, O ⇌ 1-propanol, CCCO + CCc1cccc(C(=O)O)c1", "reaction_enthalpy_kcal_per_mol": 5.0, "gibbs_energy_of_reaction_kcal_per_mol": 3.2}
{"reaction": "CCCOC(=O)c1cccc(CC)c1 + chlorine, ClCl ⇌ CCCOC(=O)c1cccc(CC)c1Cl + hydrogen chloride, Cl", "reaction_enthalpy_kcal_per_mol": -24.6, "gibbs_energy_of_reaction_kcal_per_mol": -23.7}
{"reaction": "CCCOC(=O)c1cccc(CC)c1 + chlorine, ClCl ⇌ CCCOC(=O)c1cc(Cl)cc(CC)c1 + hydrogen chloride, Cl", "reaction_enthalpy_kcal_per_mol": -29.3, "gibbs_energy_of_reaction_kcal_per_mol": -28.7}
{"reaction": "CCCOC(=O)c1cccc(CC)c1 + methane, C ⇌ ethane, CC + CCOC(=O)c1cccc(CC)c1", "reaction_enthalpy_kcal_per_mol": 2.6, "gibbs_energy_of_reaction_kcal_per_mol": 1.7}
{"reaction": "CCCOC(=O)c1cccc(CC)c1 + chlorine, ClCl ⇌ CCc1cccc(C(=O)OCCCCl)c1 + hydrogen chloride, Cl", "reaction_enthalpy_kcal_per_mol": -29.0, "gibbs_energy_of_reaction_kcal_per_mol": -27.6}
{"reaction": "CCCOC(=O)c1cccc(CC)c1 + nitric acid, O[N+](=O)[O-] ⇌ CCCOC(=O)c1cccc(CC)c1[N+](=O)[O-] + water, O", "reaction_enthalpy_kcal_per_mol": -24.8, "gibbs_energy_of_reaction_kcal_per_mol": -22.8}
{"reaction": "CCCOC(=O)c1cccc(CC)c1 + nitric acid, O[N+](=O)[O-] ⇌ CCCOC(=O)c1cc(CC)ccc1[N+](=O)[O-] + water, O", "reaction_enthalpy_kcal_per_mol": -24.5, "gibbs_energy_of_reaction_kcal_per_mol": -22.9}
{"reaction": "CCCOC(=O)c1cccc(CN)c1 + methane, C ⇌ ethane, CC + CCOC(=O)c1cccc(CN)c1", "reaction_enthalpy_kcal_per_mol": 2.6, "gibbs_energy_of_reaction_kcal_per_mol": 1.7}
{"reaction": "CCCOC(=O)c1cccc(CN)c1 + nitric acid, O[N+](=O)[O-] ⇌ CCCOC(=O)c1cccc(CN)c1[N+](=O)[O-] + water, O", "reaction_enthalpy_kcal_per_mol": -24.8, "gibbs_energy_of_reaction_kcal_per_mol": -22.7}
{"reaction": "CCCOC(=O)c1cccc(CN)c1 + chlorine, ClCl ⇌ CCCOC(=O)c1cccc(C(N)Cl)c1 + hydrogen chloride, Cl", "reaction_enthalpy_kcal_per_mol": -33.5, "gibbs_energy_of_reaction_kcal_per_mol": -32.3}
{"reaction": "CCCOC(=O)c1cccc(CN)c1 + chlorine, ClCl ⇌ CCCOC(=O)c1cc(Cl)cc(CN)c1 + hydrogen chloride, Cl", "reaction_enthalpy_kcal_per_mol": -29.0, "gibbs_energy_of_reaction_kcal_per_mol": -28.5}
{"reaction": "CCCOC(=O)c1cccc(CN)c1 + water, O ⇌ 1-propanol, CCCO + NCc1cccc(C(=O)O)c1", "reaction_enthalpy_kcal_per_mol": 5.0, "gibbs_energy_of_reaction_kcal_per_mol": 3.2}
{"reaction": "CCCOC(=O)c1cccc(CN)c1 + nitric acid, O[N+](=O)[O-] ⇌ CCCOC(=O)c1ccc([N+](=O)[O-])c(CN)c1 + water, O", "reaction_enthalpy_kcal_per_mol": -28.0, "gibbs_energy_of_reaction_kcal_per_mol": -25.9}
{"reaction": "CCCOC(=O)c1cccc(CN)c1 + chlorine, ClCl ⇌ CCC(Cl)OC(=O)c1cccc(CN)c1 + hydrogen chloride, Cl", "reaction_enthalpy_kcal_per_mol": -30.8, "gibbs_energy_of_reaction_kcal_per_mol": -29.9}
{"reaction": "CCCOC(=O)c1cccc(CN)c1 + chlorine, ClCl ⇌ CCCOC(=O)c1cccc(CN)c1Cl + hydrogen chloride, Cl", "reaction_enthalpy_kcal_per_mol": -24.5, "gibbs_energy_of_reaction_kcal_per_mol": -23.6}
{"reaction": "CCCOC(=O)c1cccc(F)c1 + methane, C ⇌ ethane, CC + CCOC(=O)c1cccc(F)c1", "reaction_enthalpy_kcal_per_mol": 2.7, "gibbs_energy_of_reaction_kcal_per_mol": 1.7}
{"reaction": "CCCOC(=O)c1cccc(F)c1 + chlorine, ClCl ⇌ CCCOC(=O)c1cc(F)ccc1Cl + hydrogen chloride, Cl", "reaction_enthalpy_kcal_per_mol": -23.5, "gibbs_energy_of_reaction_kcal_per_mol": -22.8}
{"reaction": "CCCOC(=O)c1cccc(F)c1 + chlorine, ClCl ⇌ CCC(Cl)OC(=O)c1cccc(F)c1 + hydrogen chloride, Cl", "reaction_enthalpy_kcal_per_mol": -30.5, "gibbs_energy_of_reaction_kcal_per_mol": -29.5}
{"reaction": "CCCOC(=O)c1cccc(F)c1 + water, O ⇌ 1-propanol, CCCO + O=C(O)c1cccc(F)c1", "reaction_enthalpy_kcal_per_mol": 5.3, "gibbs_energy_of_reaction_kcal_per_mol": 3.7}
{"reaction": "CCCOC(=O)c1cccc(F)c1 + chlorine, ClCl ⇌ O=C(OCCCCl)c1cccc(F)c1 + hydrogen chloride, Cl", "reaction_enthalpy_kcal_per_mol": -28.7, "gibbs_energy_of_reaction_kcal_per_mol": -27.4}
{"reaction": "CCCOC(=O)c1cccc(F)c1 + nitric acid, O[N+](=O)[O-] ⇌ CCCOC(=O)c1cc(F)cc([N+](=O)[O-])c1 + water, O", "reaction_enthalpy_kcal_per_mol": -28.4, "gibbs_energy_of_reaction_kcal_per_mol": -26.8}
{"reaction": "CCCOC(=O)c1cccc(F)c1 + nitric acid, O[N+](=O)[O-] ⇌ CCCOC(=O)c1cc(F)ccc1[N+](=O)[O-] + water, O", "reaction_enthalpy_kcal_per_mol": -23.6, "gibbs_energy_of_reaction_kcal_per_mol": -21.9}
{"reaction": "CCCOC(=O)c1cccc(F)c1 + chlorine, ClCl ⇌ CCCOC(=O)c1cc(F)cc(Cl)c1 + hydrogen chloride, Cl", "reaction_enthalpy_kcal_per_mol": -28.2, "gibbs_energy_of_reaction_kcal_per_mol": -27.6}